# Computed reaction thermochemistry (gas phase, 298.15 K, machine-learned potential, ±0.6 kcal/mol)

{"reaction": "OB(O)c1ccns1 + nitric acid (O[N+](=O)[O-]) -> O=[N+]([O-])c1cc(B(O)O)sn1 + water (O)", "type": "nitration of the aromatic ring with nitric acid", "heat_of_reaction_kcal_per_mol": -27.8, "gibbs_energy_of_reaction_kcal_per_mol": -26.4}
{"reaction": "OB(O)c1ccsc1 + chlorine (ClCl) -> OB(O)c1ccsc1Cl + hydrogen chloride (Cl)", "type": "chlorination of the aromatic ring", "heat_of_reaction_kcal_per_mol": -29.2, "gibbs_energy_of_reaction_kcal_per_mol": -28.4}